Enthalpies of isomers, computed (isolated molecules, 298.15 K):

C15H20N2O4 (±0.9 kcal/mol):

{"isomer": "C=C[C@@H](O)[C@@H](Cc1ncccn1)[C@@H]1COC[C@H]1C(=O)OC", "enthalpy_above_the_lowest_of_these_kcal_per_mol": 0.0}
{"isomer": "NC(=O)[C@@H]1CCC[C@H](OCc2ccccc2)[C@@H]([N+](=O)[O-])C1", "enthalpy_above_the_lowest_of_these_kcal_per_mol": 28.6}
{"isomer": "O/N=C/[C@@H]1CCC[C@@H](/C=N/O)[C@H](OCc2ccccc2)O1", "enthalpy_above_the_lowest_of_these_kcal_per_mol": 64.7}

C13H14FNO (±0.3 kcal/mol):

{"isomer": "CC(=O)N/C(=C/c1ccc(F)cc1)C1CC1", "enthalpy_above_the_lowest_of_these_kcal_per_mol": 0.0}
{"isomer": "CC(=O)N/C(=C\\c1ccc(F)cc1)C1CC1", "enthalpy_above_the_lowest_of_these_kcal_per_mol": 0.7}

C11H18N2O3S (±0.3 kcal/mol):

{"isomer": "C=C[C@@]1(CCO)OC[C@@H]2O[C@@H]3NCN[C@@H]3[C@@H]2S1", "enthalpy_above_the_lowest_of_these_kcal_per_mol": 0.0}
{"isomer": "C=C[C@@]1(CCO)OC[C@H]2O[C@@H]3NCN[C@@H]3[C@@H]2S1", "enthalpy_above_the_lowest_of_these_kcal_per_mol": 0.5}
{"isomer": "C=C[C@@]1(CCO)OC[C@H]2O[C@@H]3NCN[C@H]3[C@@H]2S1", "enthalpy_above_the_lowest_of_these_kcal_per_mol": 21.5}
{"isomer": "C=C[C@@]1(CCO)OC[C@@H]2O[C@@H]3NCN[C@H]3[C@H]2S1", "enthalpy_above_the_lowest_of_these_kcal_per_mol": 32.2}

C7H12N2 (±0.19 kcal/mol):

{"isomer": "N#C[C@@H]1CCCC[C@H]1N", "enthalpy_above_the_lowest_of_these_kcal_per_mol": 0.0}
{"isomer": "N#C[C@@H]1CCCC[C@@H]1N", "enthalpy_above_the_lowest_of_these_kcal_per_mol": 1.0}

C17H32N2O2Si (±0.3 kcal/mol):

{"isomer": "C#C[C@@H](N1CC[C@@H](OCOC)C1)N(C1CCCC1)[Si](C)(C)C", "enthalpy_above_the_lowest_of_these_kcal_per_mol": 0.0}
{"isomer": "C#C[C@@H](N1CC[C@H](OCOC)C1)N(C1CCCC1)[Si](C)(C)C", "enthalpy_above_the_lowest_of_these_kcal_per_mol": 0.3}

C5H11O2PS (±0.4 kcal/mol):

{"isomer": "CP(C)C[C@@H](S)C(=O)O", "enthalpy_above_the_lowest_of_these_kcal_per_mol": 0.0}
{"isomer": "CP(C)COC(=O)CS", "enthalpy_above_the_lowest_of_these_kcal_per_mol": 10.2}
{"isomer": "CP(C)CC(=O)[C@@H](O)S", "enthalpy_above_the_lowest_of_these_kcal_per_mol": 13.5}
{"isomer": "CP(C)[C@@H](O)C(=O)CS", "enthalpy_above_the_lowest_of_these_kcal_per_mol": 16.4}
{"isomer": "CP(C)CC(=S)OCO", "enthalpy_above_the_lowest_of_these_kcal_per_mol": 17.4}
{"isomer": "CP(C)/C=C/S(C)(=O)=O", "enthalpy_above_the_lowest_of_these_kcal_per_mol": 32.8}